Isomers (calculated, gas phase, 298.15 K)

C13H23FN2O (±0.3 kcal/mol)

isomer: ΔH relative to the lowest isomer listed (kcal/mol)
- F[C@H]1CC[C@H](NC[C@H]2NC[C@H]3CC[C@@H]3CO2)C1: 3.6
- F[C@H]1CC[C@H](NC[C@H]2NC[C@H]3CC[C@H]3CO2)C1: 0.0
- F[C@H]1CC[C@H](NC[C@@H]2NC[C@@H]3CC[C@@H]3CO2)C1: 2.6
- F[C@H]1CC[C@@H](NC[C@H]2NC[C@H]3CC[C@H]3CO2)C1: 2.4

C17H25N3O2S (±0.3 kcal/mol)

- CC[C@H]1COC[C@H]1[C@@H](N)CO[C@H]1SCC[C@@H]2c3ncncc3[C@H]12: 2.3
- CC[C@H]1COC[C@H]1[C@H](N)CO[C@H]1SCC[C@@H]2c3ncncc3[C@H]12: 0.0
- CC[C@H]1COC[C@H]1[C@H](N)CO[C@@H]1SCC[C@H]2c3ncncc3[C@@H]21: 11.8
- CC[C@H]1COC[C@H]1[C@H](N)CO[C@@H]1SCC[C@H]2c3ncncc3[C@H]21: 1.8

C2H7BS (±0.2 kcal/mol)

- BCSC: 35.1
- CBSC: 0.0

C14H11FO (±0.3 kcal/mol)

- F/C=C\c1cccc(Oc2ccccc2)c1: 0.0
- F/C=C/c1cccc(Oc2ccccc2)c1: 0.4

C10H14O2 (±0.2 kcal/mol)

- C=C(C#CC)CO/C=C/CCO: 1.5
- C=C(C#CC)CO/C=C\CCO: 0.0

C10H15F3O2 (±0.7 kcal/mol)

- C[C@H](CC(F)(F)F)OC(=O)CC1CCC1: 23.7
- COC(=O)[C@H]1CC[C@H](C(F)(F)F)C[C@@H]1C: 0.0
- CC(C)(C)[C@H]1CC[C@H](OC(F)(F)F)C1=O: 17.1